# Conformers of C=C[C@@H]1C(=O)NC(=O)[C@@H]1C (computed, isolated molecules, atoms numbered as in the SMILES, hydrogens last, ±0.1 kcal/mol)

| conformer | shape | relative energy (kcal/mol) |
| --- | --- | --- |
| 1 | C1-C2-C3-C4 -124° | 0.00 |
| 2 | C1-C2-C3-C4 -120° | 0.03 |
| 3 | C1-C2-C3-C4 -2° | 0.26 |
| 4 | C1-C2-C3-C4 7° | 0.67 |
| 5 | C1-C2-C3-C4 67° | 2.35 |